Vibrations, computed (isolated molecules, harmonic):

Sc1ccc2c(S)c[nH]c2c1, C8H7NS2

Frequencies (harmonic, cm-1): 66, 81, 142, 168, 196, 237, 249, 320, 364, 414, 425, 458, 488, 598, 607, 616, 728, 760, 793, 814, 820, 845, 915, 944, 958, 966, 1024, 1091, 1116, 1155, 1229, 1257, 1301, 1338, 1359, 1415, 1486, 1523, 1556, 1611, 1666, 2674, 2716, 3184, 3185, 3201, 3267, 3689
Zero-point energy: 335.0 kJ/mol
Entropy at 298.15 K (vibrations below 60 cm^-1 counted as 60): 422.3 J/(mol K)
Rotational constants (GHz): 2.267, 0.447, 0.374

Nc1nc([N+](=O)[O-])c[nH]1, C3H4N4O2

Frequencies (harmonic, cm-1): 69, 165, 197, 226, 320, 390, 432, 515, 560, 615, 683, 735, 747, 784, 800, 838, 1000, 1012, 1099, 1148, 1245, 1327, 1392, 1414, 1509, 1579, 1608, 1619, 1674, 3310, 3550, 3648, 3669
Zero-point energy: 238.5 kJ/mol
Entropy at 298.15 K (vibrations below 60 cm^-1 counted as 60): 361.8 J/(mol K)
Rotational constants (GHz): 4.500, 1.138, 0.910

O=C(O)n1nnc2c(/C=N\O)ncc([C@@H](O)c3ccccc3)c21, C14H11N5O4

Frequencies (harmonic, cm-1): 29, 32, 46, 56, 87, 91, 120, 135, 171, 193, 208, 217, 245, 266, 275, 294, 350, 394, 412, 426, 453, 488, 517, 546, 556, 563, 581, 602, 625, 635, 647, 664, 680, 692, 713, 742, 766, 776, 805, 815, 826, 855, 867, 893, 901, 942, 952, 992, 996, 1003, 1011, 1017, 1026, 1050, 1074, 1102, 1141, 1162, 1174, 1201, 1219, 1225, 1242, 1264, 1287, 1322, 1336, 1345, 1355, 1357, 1369, 1397, 1431, 1455, 1480, 1484, 1519, 1530, 1555, 1613, 1631, 1638, 1644, 1652, 1826, 3048, 3172, 3182, 3184, 3194, 3206, 3207, 3212, 3348, 3756, 3783
Zero-point energy: 655.3 kJ/mol
Entropy at 298.15 K (vibrations below 60 cm^-1 counted as 60): 579.0 J/(mol K)
Rotational constants (GHz): 0.483, 0.181, 0.159

CC(C)c1cccnc1NC(=O)N[C@@H]1CCc2nn(CF)nc2C1, C16H21FN6O

Frequencies (harmonic, cm-1): 12, 14, 25, 51, 72, 80, 84, 97, 99, 130, 153, 191, 228, 234, 244, 250, 259, 288, 296, 300, 331, 345, 363, 394, 410, 434, 471, 491, 496, 513, 547, 568, 596, 606, 646, 650, 682, 688, 705, 713, 745, 776, 779, 793, 808, 839, 866, 874, 906, 924, 941, 958, 963, 980, 983, 987, 1001, 1011, 1059, 1064, 1067, 1077, 1099, 1104, 1117, 1142, 1151, 1170, 1178, 1213, 1216, 1229, 1259, 1265, 1270, 1277, 1314, 1325, 1332, 1340, 1348, 1351, 1366, 1374, 1393, 1397, 1402, 1407, 1426, 1430, 1432, 1451, 1482, 1486, 1492, 1495, 1498, 1500, 1504, 1513, 1521, 1522, 1548, 1575, 1593, 1634, 1650, 1758, 3005, 3036, 3038, 3041, 3048, 3053, 3091, 3101, 3106, 3110, 3111, 3113, 3115, 3120, 3123, 3181, 3186, 3201, 3220, 3433, 3656
Zero-point energy: 979.7 kJ/mol
Entropy at 298.15 K (vibrations below 60 cm^-1 counted as 60): 641.4 J/(mol K)
Rotational constants (GHz): 0.411, 0.131, 0.107

C=C=CCBr, C4H5Br

Frequencies (harmonic, cm-1): 63, 187, 240, 334, 488, 562, 676, 860, 873, 892, 1013, 1020, 1143, 1174, 1240, 1372, 1476, 1489, 2021, 3108, 3141, 3165, 3184, 3227
Zero-point energy: 197.1 kJ/mol
Entropy at 298.15 K (vibrations below 60 cm^-1 counted as 60): 334.5 J/(mol K)
Rotational constants (GHz): 13.413, 1.145, 1.109

CC(C)/C=N/C(=O)CCc1ccccc1, C13H17NO

Frequencies (harmonic, cm-1): 23, 41, 51, 64, 82, 104, 143, 153, 189, 220, 255, 258, 335, 352, 364, 410, 422, 424, 498, 559, 598, 621, 628, 710, 717, 763, 782, 828, 855, 863, 923, 932, 960, 970, 975, 988, 989, 993, 1006, 1019, 1026, 1050, 1098, 1119, 1151, 1161, 1173, 1199, 1211, 1217, 1228, 1248, 1322, 1330, 1353, 1370, 1375, 1377, 1405, 1408, 1430, 1482, 1486, 1490, 1494, 1497, 1508, 1514, 1533, 1631, 1653, 1715, 1761, 3009, 3033, 3044, 3046, 3054, 3062, 3106, 3108, 3119, 3122, 3122, 3132, 3165, 3177, 3185, 3194, 3205
Zero-point energy: 717.5 kJ/mol
Entropy at 298.15 K (vibrations below 60 cm^-1 counted as 60): 518.7 J/(mol K)
Rotational constants (GHz): 0.715, 0.535, 0.376